Computed isomers (gas phase, 298.15 K):

**C14H20ClN5O2 (±0.3 kcal/mol)**

isomer: enthalpy above the lowest of these (kcal/mol)
OCCc1ncnc(C(=C/Cl)/N=N/[C@H]2CCCCCOC2)n1: 0.0
OCCc1ncnc(C(=C\Cl)/N=N/[C@H]2CCCCCOC2)n1: 2.2

**C11H17N3O4S (±0.3 kcal/mol)**

O=S(=O)(N[C@H]1CCO[C@H]2CCCC[C@H]12)c1ncno1: 0.0
O=S(=O)(N[C@H]1CCO[C@H]2CCCC[C@@H]12)c1ncno1: 1.1
O=S(=O)(N[C@H]1CCO[C@@H]2CCCC[C@H]21)c1ncno1: 1.3
O=S(=O)(N[C@H]1CCO[C@@H]2CCCC[C@@H]21)c1ncno1: 1.7

**C2H6N2S (±0.15 kcal/mol)**

N/C=N/CS: 0.0
N/C=N\CS: 0.3

**C7H15BN2O2 (±0.2 kcal/mol)**

OB(O)[C@]12CCCC[C@H]1NCN2: 0.0
OB(O)[C@]12CCCC[C@@H]1NCN2: 1.3

**C5H8N2O4 (±0.5 kcal/mol)**

N[C@H](C(=O)O)C(=O)NCC=O: 0.0
N[C@H](C=O)C(=O)NCC(=O)O: 1.4
NC(=O)[C@H](N)C(=O)OCC=O: 9.3
O=C(O)N1CC[C@H]([N+](=O)[O-])C1: 60.0
C=C[C@H](N)C(=O)OC[N+](=O)[O-]: 92.5

**C6H8O2 (±0.4 kcal/mol)**

COc1ccc(C)o1: 0.0
COc1cocc1C: 5.9
O=C(C1CC1)[C@H]1CO1: 26.3